Calculated heats of reaction (gas phase, 298.15 K, from a machine-learned potential, ±0.5 kcal/mol)

| reaction | type | reaction enthalpy (kcal/mol) |
| --- | --- | --- |
| CS(=O)C1CN1[SiH3] + O (water) = CSC1CN1[SiH3] + OO (hydrogen peroxide) | reverse of the oxidation of the sulfur atom with hydrogen peroxide | 51.6 |
| ClCSN1CC1 + Cl (hydrogen chloride) = CSN1CC1 + ClCl (chlorine) | reverse of the chlorination of a saturated carbon | 27.7 |
| CC (ethane) + CSN1CC1C=O = CSN1CC1C(C)=O + C (methane) | reverse of the exchange of groups with methane | -9.9 |
| CSN1C(S)C1Cl + Cl (hydrogen chloride) = CSN1CC1S + ClCl (chlorine) | reverse of the chlorination of a saturated carbon | 29.1 |
| C[Si](C)(CCl)N1CC1 + Cl (hydrogen chloride) = C[Si](C)(C)N1CC1 + ClCl (chlorine) | reverse of the chlorination of a saturated carbon | 25.5 |
| ClCN1CC1Cl + Cl (hydrogen chloride) = ClCN1CC1 + ClCl (chlorine) | reverse of the chlorination of a saturated carbon | 28.8 |
| ClC1CN1Cl + Cl (hydrogen chloride) = ClN1CC1 + ClCl (chlorine) | reverse of the chlorination of a saturated carbon | 27.8 |
| FC(F)(F)N1CC1Cl + Cl (hydrogen chloride) = FC(F)(F)N1CC1 + ClCl (chlorine) | reverse of the chlorination of a saturated carbon | 27.0 |